# Computed reaction enthalpies from bond strengths (gas phase, 298.15 K, bond dissociation enthalpies in kJ/mol, ±2 kJ/mol)

NCC(O)C(=O)OCF + S → O=C(OCF)C(O)S + CN: ΔH 38.8 kJ/mol
  broken: C-C in NCC(O)C(=O)OCF 289.1, S-H in S 380.5
  formed: C-S in O=C(OCF)C(O)S 243.0, C-H in CN 387.8

NCC(O)C(=O)OCO + C → CC(O)CN + O=COCO: ΔH 34.6 kJ/mol
  broken: C-C in NCC(O)C(=O)OCO 375.0, C-H in C 438.0
  formed: C-C in CC(O)CN 361.2, C-H in O=COCO 417.2